Proton affinities of NCC1CCCCC1C=O (calculated, isolated molecules, 298.15 K, machine-learned potential, ±0.02 eV)

ion formed	atom	proton affinity (eV)
[NH3+]CC1CCCCC1C=O	N	10.023